Vibrations (calculated, gas phase, harmonic):

C[C@](Oc1c(F)nc(F)c(C=O)c1C#N)(C(=O)O)S(N)(=O)=O, C10H7F2N3O6S:

Frequencies (harmonic, cm-1): 19, 41, 55, 62, 94, 104, 122, 133, 142, 149, 189, 194, 203, 225, 259, 274, 275, 289, 319, 332, 335, 357, 377, 388, 403, 407, 455, 473, 480, 490, 531, 542, 577, 582, 594, 614, 630, 653, 676, 697, 720, 753, 796, 807, 855, 902, 935, 984, 1009, 1026, 1103, 1132, 1142, 1154, 1168, 1208, 1244, 1269, 1288, 1388, 1402, 1418, 1420, 1430, 1473, 1484, 1492, 1506, 1600, 1619, 1638, 1758, 1836, 2289, 3018, 3075, 3155, 3183, 3499, 3650, 3761
Zero-point energy: 480.5 kJ/mol
Entropy at 298.15 K (vibrations below 60 cm^-1 counted as 60): 614.7 J/(mol K)
Rotational constants (GHz): 0.454, 0.212, 0.165

C[C@H](Oc1cc(C#N)nc(C=O)n1)S(N)(=O)=O, C8H8N4O4S:

Frequencies (harmonic, cm-1): 38, 70, 87, 104, 107, 133, 144, 201, 223, 229, 235, 252, 272, 295, 320, 346, 386, 393, 436, 454, 476, 507, 516, 566, 589, 614, 649, 689, 696, 705, 753, 781, 896, 898, 915, 966, 1002, 1019, 1030, 1078, 1097, 1119, 1163, 1181, 1205, 1273, 1297, 1353, 1358, 1394, 1416, 1426, 1439, 1475, 1491, 1499, 1578, 1596, 1632, 1768, 2294, 3024, 3065, 3117, 3150, 3166, 3237, 3472, 3635
Zero-point energy: 454.5 kJ/mol
Entropy at 298.15 K (vibrations below 60 cm^-1 counted as 60): 525.0 J/(mol K)
Rotational constants (GHz): 0.759, 0.297, 0.237

C[C@H](Oc1cc(NN)c(/C=N\c2ccoc2)[nH]1)N(C)C, C13H19N5O2:

Frequencies (harmonic, cm-1): 20, 34, 48, 54, 71, 84, 96, 108, 140, 156, 177, 206, 224, 257, 261, 273, 283, 296, 308, 331, 341, 368, 404, 422, 479, 524, 544, 579, 598, 605, 612, 640, 642, 669, 693, 698, 723, 739, 766, 772, 798, 812, 865, 878, 887, 921, 955, 958, 978, 991, 1040, 1051, 1075, 1078, 1082, 1103, 1117, 1125, 1148, 1188, 1201, 1205, 1220, 1239, 1250, 1256, 1266, 1323, 1328, 1367, 1370, 1396, 1404, 1420, 1425, 1441, 1459, 1472, 1489, 1490, 1493, 1498, 1510, 1518, 1527, 1534, 1538, 1568, 1600, 1628, 1668, 1692, 2972, 2983, 3030, 3057, 3082, 3088, 3104, 3134, 3135, 3139, 3145, 3262, 3272, 3280, 3286, 3449, 3548, 3562, 3603
Zero-point energy: 850.7 kJ/mol
Entropy at 298.15 K (vibrations below 60 cm^-1 counted as 60): 605.6 J/(mol K)
Rotational constants (GHz): 0.404, 0.299, 0.186

C[C@H](Oc1cc(S(N)(=O)=O)[nH]n1)[N+](=O)[O-], C5H8N4O5S:

Frequencies (harmonic, cm-1): 27, 40, 55, 83, 97, 110, 166, 226, 232, 262, 293, 297, 332, 353, 402, 419, 460, 480, 507, 545, 553, 584, 652, 683, 687, 700, 718, 772, 806, 874, 893, 950, 1009, 1018, 1084, 1086, 1134, 1171, 1190, 1211, 1224, 1284, 1340, 1378, 1396, 1419, 1430, 1440, 1497, 1500, 1503, 1522, 1583, 1594, 1634, 3066, 3128, 3156, 3165, 3290, 3544, 3660, 3666
Zero-point energy: 428.1 kJ/mol
Entropy at 298.15 K (vibrations below 60 cm^-1 counted as 60): 505.2 J/(mol K)
Rotational constants (GHz): 1.547, 0.244, 0.234

C[C@H](Oc1cc2ccccc2c(C(C)(C)CF)c1CN)S(N)(=O)=O, C17H23FN2O3S:

Frequencies (harmonic, cm-1): 22, 34, 39, 55, 65, 97, 99, 102, 127, 158, 190, 201, 213, 217, 219, 226, 230, 272, 278, 305, 320, 324, 337, 343, 378, 393, 398, 412, 423, 451, 464, 471, 486, 501, 503, 524, 541, 554, 595, 608, 632, 638, 673, 690, 725, 751, 771, 781, 799, 812, 856, 865, 884, 892, 899, 919, 930, 944, 965, 976, 988, 995, 1018, 1027, 1038, 1044, 1051, 1056, 1067, 1109, 1134, 1146, 1155, 1161, 1178, 1191, 1196, 1204, 1216, 1221, 1230, 1253, 1294, 1299, 1308, 1314, 1352, 1357, 1395, 1407, 1407, 1409, 1413, 1415, 1432, 1437, 1452, 1480, 1494, 1501, 1503, 1503, 1523, 1532, 1536, 1546, 1559, 1604, 1611, 1642, 1651, 1665, 3046, 3053, 3057, 3067, 3084, 3113, 3123, 3142, 3143, 3149, 3155, 3167, 3175, 3182, 3187, 3189, 3191, 3205, 3208, 3259, 3490, 3582, 3631
Zero-point energy: 1022.2 kJ/mol
Entropy at 298.15 K (vibrations below 60 cm^-1 counted as 60): 661.4 J/(mol K)
Rotational constants (GHz): 0.365, 0.149, 0.121

C[C@H](Oc1cc[nH]n1)[N+](=O)[O-], C5H7N3O3:

Frequencies (harmonic, cm-1): 50, 60, 79, 153, 226, 252, 285, 356, 381, 411, 446, 571, 652, 686, 704, 716, 759, 761, 866, 874, 940, 949, 1013, 1067, 1089, 1112, 1171, 1194, 1238, 1318, 1340, 1378, 1396, 1422, 1433, 1498, 1503, 1504, 1530, 1591, 1633, 3065, 3127, 3156, 3163, 3271, 3296, 3701
Zero-point energy: 355.2 kJ/mol
Entropy at 298.15 K (vibrations below 60 cm^-1 counted as 60): 414.0 J/(mol K)
Rotational constants (GHz): 2.334, 0.777, 0.684